**Enthalpies of homolysis of Sc1ccc(Br)nc1, computed (isolated molecules, 298.15 K, ±0.5 kcal/mol)**

{"bond": "C-S", "radicals_formed": "[SH] + Brc1cc[c]cn1", "enthalpy_of_homolysis_kcal_per_mol": 88.3}
{"bond": "C-Br", "radicals_formed": "Sc1cc[c]nc1 + [Br]", "enthalpy_of_homolysis_kcal_per_mol": 77.9}
{"bond": "S-H", "radicals_formed": "[S]c1ccc(Br)nc1 + [H]", "enthalpy_of_homolysis_kcal_per_mol": 80.6}
{"bond": "C-H", "radicals_formed": "Sc1[c]cc(Br)nc1 + [H]", "enthalpy_of_homolysis_kcal_per_mol": 112.9}
{"bond": "C-H", "radicals_formed": "Sc1c[c]c(Br)nc1 + [H]", "enthalpy_of_homolysis_kcal_per_mol": 114.3}
{"bond": "C-H", "radicals_formed": "Sc1[c]nc(Br)cc1 + [H]", "enthalpy_of_homolysis_kcal_per_mol": 108.1}